# Conformers of [C-]#[N+]CP(C)C, calculated (gas phase, atoms numbered as in the SMILES, hydrogens last, machine-learned potential, ±0.4 kJ/mol)

conformer	shape	energy above the lowest (kJ/mol)
1	N2-C3-P4-C5 -51°	0.00
2	N2-C3-P4-C5 171°	8.77